Calculated bond strengths of COC(O)CC(F)(F)F (isolated molecules, 298.15 K, from a machine-learned potential, ±0.02 eV)

bond,radicals formed,bond dissociation enthalpy (eV)
C-O,[CH3] (methyl radical) + [O]C(O)CC(F)(F)F,3.690
C-O,C[O] (methoxy radical) + O[CH]CC(F)(F)F,3.862
C-C,CO[CH]O + [CH2]C(F)(F)F,3.913
C-H,CO[C](O)CC(F)(F)F + [H] (hydrogen atom),4.185
C-O,CO[CH]CC(F)(F)F + [OH] (hydroxyl radical),4.222
C-H,[CH2]OC(O)CC(F)(F)F + [H] (hydrogen atom),4.235
C-C,[CH2]C(O)OC + F[C](F)F,4.346
C-H,COC(O)[CH]C(F)(F)F + [H] (hydrogen atom),4.491
O-H,COC([O])CC(F)(F)F + [H] (hydrogen atom),4.649
C-F,COC(O)C[C](F)F + [F] (fluorine atom),5.495